**Proton affinities, computed (isolated molecules, 298.15 K, machine-learned potential, ±0.5 kcal/mol)**

CC(C)c1cccc(C(=O)NCN)c1:

| ion formed | atom | proton affinity (kcal/mol) |
| --- | --- | --- |
| CC(C)c1cccc(C(=O)NC[NH3+])c1 | N | 224.3 |
| CC(C)c1cccc(C(=[OH+])NCN)c1 | O | 220.6 |

Nc1cccc([N+](=O)[O-])n1:

| ion formed | atom | proton affinity (kcal/mol) |
| --- | --- | --- |
| Nc1cccc([N+](=O)[O-])[nH+]1 | N | 214.7 |
| [NH3+]c1cccc([N+](=O)[O-])n1 | N | 196.6 |

C#CCNC(=O)OCCc1ccccc1:

| ion formed | atom | proton affinity (kcal/mol) |
| --- | --- | --- |
| C#CCNC(=[OH+])OCCc1ccccc1 | O | 214.0 |
| C#CCNC(=O)[OH+]CCc1ccccc1 | O | 189.6 |

SC1CC=CCC1:

| ion formed | atom | proton affinity (kcal/mol) |
| --- | --- | --- |
| [SH2+]C1CC=CCC1 | S | 195.8 |

CC(C)(C)c1nc2ccc(S)cc2[nH]1:

| ion formed | atom | proton affinity (kcal/mol) |
| --- | --- | --- |
| CC(C)(C)c1[nH]c2cc(S)ccc2[nH+]1 | N | 234.1 |
| CC(C)(C)c1nc2ccc([SH2+])cc2[nH]1 | S | 196.6 |

CC(=O)CC=CN(C)C:

| ion formed | atom | proton affinity (kcal/mol) |
| --- | --- | --- |
| CC(=O)CC=C[NH+](C)C | N | 231.8 |
| CC(=[OH+])CC=CN(C)C | O | 214.3 |

CS(=O)(=O)COCOCB(O)O:

| ion formed | atom | proton affinity (kcal/mol) |
| --- | --- | --- |
| CS(=O)(=O)COC[OH+]CB(O)O | O | 205.9 |
| CS(=O)(=[OH+])COCOCB(O)O | O | 194.8 |

C=CNC(C=C)CCO:

| ion formed | atom | proton affinity (kcal/mol) |
| --- | --- | --- |
| C=C[NH2+]C(C=C)CCO | N | 227.4 |